Computed conformers (gas phase, atoms numbered as in the SMILES, hydrogens last, ±0.4 kJ/mol)

**CN(/C=C\CCl)C[Si](C)(C)C**

conformer	shape	ΔE (kJ/mol)
1	C1-N2-C3-C4 -7°; C3-C4-C5-Cl6 95°; C1-N2-C7-Si8 86°; N2-C7-Si8-C9 -180°	0.00
2	C1-N2-C3-C4 -5°; C3-C4-C5-Cl6 94°; C1-N2-C7-Si8 82°; N2-C7-Si8-C9 -63°	0.03
3	C1-N2-C3-C4 -166°; C3-C4-C5-Cl6 -87°; C1-N2-C7-Si8 73°; N2-C7-Si8-C9 29°	1.04
4	C1-N2-C3-C4 6°; C3-C4-C5-Cl6 84°; C1-N2-C7-Si8 -93°; N2-C7-Si8-C9 -61°	1.04
5	C1-N2-C3-C4 179°; C3-C4-C5-Cl6 94°; C1-N2-C7-Si8 63°; N2-C7-Si8-C9 160°	2.02

**C[S@@](=O)[C@@H](CCO)N=O**

conformer	shape	ΔE (kJ/mol)
1	C1-S2-C4-C5 -50°; S2-C4-C5-C6 -52°; C4-C5-C6-O7 -46°; C5-C6-O7-H18 85°; S2-C4-N8-O9 120°; hydrogen bond O7-H···O3 1.96 Å	0.00
2	C1-S2-C4-C5 -174°; S2-C4-C5-C6 -67°; C4-C5-C6-O7 -55°; C5-C6-O7-H18 -179°; S2-C4-N8-O9 -102°	0.77
3	C1-S2-C4-C5 -176°; S2-C4-C5-C6 59°; C4-C5-C6-O7 -83°; C5-C6-O7-H18 81°; S2-C4-N8-O9 105°; hydrogen bond O7-H···O3 1.88 Å	1.62
4	C1-S2-C4-C5 -101°; S2-C4-C5-C6 77°; C4-C5-C6-O7 -61°; C5-C6-O7-H18 -29°; S2-C4-N8-O9 95°; hydrogen bond O7-H···O3 1.94 Å	3.08
5	C1-S2-C4-C5 -67°; S2-C4-C5-C6 -155°; C4-C5-C6-O7 -53°; C5-C6-O7-H18 -64°; S2-C4-N8-O9 84°	3.39

**O=C(O)c1csc(Cc2ccccc2)n1**

conformer	shape	ΔE (kJ/mol)
1	O1-C2-O3-H16 -180°; O1-C2-C4-C5 0°; S6-C7-C8-C9 9°; C7-C8-C9-C10 88°; hydrogen bond O3-H···N15 2.07 Å	0.00
2	O1-C2-O3-H16 -180°; O1-C2-C4-C5 1°; S6-C7-C8-C9 -73°; C7-C8-C9-C10 119°; hydrogen bond O3-H···N15 2.07 Å	1.39
3	O1-C2-O3-H16 -180°; O1-C2-C4-C5 0°; S6-C7-C8-C9 -63°; C7-C8-C9-C10 110°; hydrogen bond O3-H···N15 2.08 Å	1.39
4	O1-C2-O3-H16 180°; O1-C2-C4-C5 0°; S6-C7-C8-C9 81°; C7-C8-C9-C10 75°; hydrogen bond O3-H···N15 2.07 Å	1.90
5	O1-C2-O3-H16 -180°; O1-C2-C4-C5 1°; S6-C7-C8-C9 116°; C7-C8-C9-C10 102°; hydrogen bond O3-H···N15 2.07 Å	4.34

**CC#C/C=C(/C(C)C)C1CC1**

conformer	shape	ΔE (kJ/mol)
1	C4-C5-C6-C7 -15°; C4-C5-C9-C10 -37°	0.00
2	C4-C5-C6-C7 121°; C4-C5-C9-C10 35°	1.10
3	C4-C5-C6-C7 -59°; C4-C5-C9-C10 -112°	5.15